## Electron affinities of radicals (calculated, gas phase, 298.15 K, from a machine-learned potential, ±0.5 kcal/mol)

radical,anion,electron affinity (kcal/mol)
[NH]NC1CSCN1,[NH-]NC1CSCN1,15.8
N[N]C1CSCN1,N[N-]C1CSCN1,16.0
[CH2]C(=O)NC1CCC(S)C1,[CH2-]C(=O)NC1CCC(S)C1,39.6
C#Cc1ccc2ccc(NC([CH2])=O)cc2n1,C#Cc1ccc2ccc(NC([CH2-])=O)cc2n1,51.8
[CH2]C(=O)Oc1ccc(C(=O)OC)o1,[CH2-]C(=O)Oc1ccc(C(=O)OC)o1,60.2
CC(=O)NC1CCC([S])C1,CC(=O)NC1CCC([S-])C1,61.3
CC(=O)[N]C1CCC(S)C1,CC(=O)[N-]C1CCC(S)C1,66.4
Cc1cccc(C(=O)[CH]C(F)(F)F)c1,Cc1cccc(C(=O)[CH-]C(F)(F)F)c1,67.0
C#Cc1ccc2ccc([N]C(C)=O)cc2n1,C#Cc1ccc2ccc([N-]C(C)=O)cc2n1,68.6